**Reaction enthalpies from bond strengths, calculated (isolated molecules, 298.15 K, bond dissociation enthalpies in kJ/mol, ±2 kJ/mol)**

NCc1cscc1CN + hydrogen chloride (Cl) → NCl + Cc1cscc1CN: ΔH 111 kJ/mol
  broken: N-C in NCc1cscc1CN 313, Cl-H in hydrogen chloride (Cl) 431
  formed: N-Cl in NCl 256, C-H in Cc1cscc1CN 377

NCc1cscc1CO + water (O) → hydrogen peroxide (OO) + Cc1cscc1CN: ΔH 267 kJ/mol
  broken: O-C in NCc1cscc1CO 358, O-H in water (O) 496
  formed: O-O in hydrogen peroxide (OO) 210, C-H in Cc1cscc1CN 377

NCc1cscc1O + chlorine (ClCl) → NCc1csc(Cl)c1O + hydrogen chloride (Cl): ΔH -105 kJ/mol
  broken: C-H in NCc1cscc1O 499, Cl-Cl in chlorine (ClCl) 242
  formed: C-Cl in NCc1csc(Cl)c1O 415, H-Cl in hydrogen chloride (Cl) 431

Nc1cscc1C1CC1 + hydrogen fluoride (F) → Fc1cscc1C1CC1 + ammonia (N): ΔH 37 kJ/mol
  broken: C-N in Nc1cscc1C1CC1 438, F-H in hydrogen fluoride (F) 570
  formed: C-F in Fc1cscc1C1CC1 522, N-H in ammonia (N) 449

Nc1cscc1CO + hydrogen peroxide (OO) → OCc1cscc1O + hydroxylamine (NO): ΔH -86 kJ/mol
  broken: C-N in Nc1cscc1CO 449, O-O in hydrogen peroxide (OO) 210
  formed: C-O in OCc1cscc1O 479, N-O in hydroxylamine (NO) 266